## Reaction enthalpies from bond strengths (computed, isolated molecules, 298.15 K, bond dissociation enthalpies in kcal/mol, ±0.5 kcal/mol)

O=Cc1ccnc(S)c1 + CCl → C + O=Cc1cc(S)nc(Cl)c1
Broken: H-C in O=Cc1ccnc(S)c1 108.3, C-Cl in CCl 83.6
Formed: H-C in C 104.7, C-Cl in O=Cc1cc(S)nc(Cl)c1 92.9
ΔH = 191.9 - 197.6 = -5.7 kcal/mol

CC(CN(C)C)N(C)C + Cl → CN(C)CCl + CCN(C)C
Broken: C-C in CC(CN(C)C)N(C)C 71.2, Cl-H in Cl 103.0
Formed: C-Cl in CN(C)CCl 81.9, C-H in CCN(C)C 91.9
ΔH = 174.2 - 173.8 = 0.4 kcal/mol